## Computed proton affinities of N#Cc1ccncc1Cc1ccccc1 (isolated molecules, 298.15 K, ±0.6 kcal/mol)

ion formed	atom	proton affinity (kcal/mol)
N#Cc1cc[nH+]cc1Cc1ccccc1	N	217.6
[NH+]#Cc1ccncc1Cc1ccccc1	N	195.0